**Effects of one substituent (calculated, isolated molecules, 298.15 K, ±0.5 kcal/mol)**

Bond dissociation enthalpy:

{"substituent": "trifluoromethyl", "molecule": "OCOCC(F)(F)F", "product": "[O]CO + [CH2]C(F)(F)F", "bond_dissociation_enthalpy_kcal_per_mol": 84.4}
{"substituent": "acetyl", "molecule": "CC(=O)COCO", "product": "[CH2]C(C)=O + [O]CO", "bond_dissociation_enthalpy_kcal_per_mol": 78.1}
{"substituent": "H", "molecule": "COCO", "product": "[CH3] + [O]CO", "bond_dissociation_enthalpy_kcal_per_mol": 82.8}
{"substituent": "cyano", "molecule": "N#CCOCO", "product": "[CH2]C#N + [O]CO", "bond_dissociation_enthalpy_kcal_per_mol": 74.2}
{"substituent": "tert-butyl", "molecule": "CC(C)(C)COCO", "product": "[CH2]C(C)(C)C + [O]CO", "bond_dissociation_enthalpy_kcal_per_mol": 86.0}
{"substituent": "carboxy", "molecule": "O=C(O)COCO", "product": "[CH2]C(=O)O + [O]CO", "bond_dissociation_enthalpy_kcal_per_mol": 78.7}
{"substituent": "acetamido", "molecule": "CC(=O)NCOCO", "product": "[CH2]NC(C)=O + [O]CO", "bond_dissociation_enthalpy_kcal_per_mol": 84.8}
{"substituent": "amino", "molecule": "NCOCO", "product": "[CH2]N + [O]CO", "bond_dissociation_enthalpy_kcal_per_mol": 82.8}
{"substituent": "chloro", "molecule": "OCOCCl", "product": "[O]CO + [CH2]Cl", "bond_dissociation_enthalpy_kcal_per_mol": 84.9}
{"substituent": "formyl", "molecule": "O=CCOCO", "product": "[CH2]C=O + [O]CO", "bond_dissociation_enthalpy_kcal_per_mol": 76.4}
{"substituent": "acetoxy", "molecule": "CC(=O)OCOCO", "product": "[CH2]OC(C)=O + [O]CO", "bond_dissociation_enthalpy_kcal_per_mol": 89.8}
{"substituent": "phenyl", "molecule": "OCOCc1ccccc1", "product": "[O]CO + [CH2]c1ccccc1", "bond_dissociation_enthalpy_kcal_per_mol": 72.1}
{"substituent": "methylsulfonyl", "molecule": "CS(=O)(=O)COCO", "product": "[CH2]S(C)(=O)=O + [O]CO", "bond_dissociation_enthalpy_kcal_per_mol": 87.9}
{"substituent": "aminomethyl", "molecule": "NCCOCO", "product": "[CH2]CN + [O]CO", "bond_dissociation_enthalpy_kcal_per_mol": 87.5}
{"substituent": "bromo", "molecule": "OCOCBr", "product": "[O]CO + [CH2]Br", "bond_dissociation_enthalpy_kcal_per_mol": 85.6}
{"substituent": "methoxy", "molecule": "COCOCO", "product": "[CH2]OC + [O]CO", "bond_dissociation_enthalpy_kcal_per_mol": 87.9}
{"substituent": "methylthio", "molecule": "CSCOCO", "product": "[CH2]SC + [O]CO", "bond_dissociation_enthalpy_kcal_per_mol": 78.3}
{"substituent": "mercapto", "molecule": "OCOCS", "product": "[O]CO + [CH2]S", "bond_dissociation_enthalpy_kcal_per_mol": 79.3}
{"substituent": "ethyl", "molecule": "CCCOCO", "product": "[CH2]CC + [O]CO", "bond_dissociation_enthalpy_kcal_per_mol": 85.0}
{"substituent": "vinyl", "molecule": "C=CCOCO", "product": "[CH2]C=C + [O]CO", "bond_dissociation_enthalpy_kcal_per_mol": 69.6}
{"substituent": "methyl", "molecule": "CCOCO", "product": "[CH2]C + [O]CO", "bond_dissociation_enthalpy_kcal_per_mol": 84.8}
{"substituent": "cyclopropyl", "molecule": "OCOCC1CC1", "product": "[O]CO + [CH2]C1CC1", "bond_dissociation_enthalpy_kcal_per_mol": 82.1}
{"substituent": "hydroxy", "molecule": "OCOCO", "product": "[CH2]O + [O]CO", "bond_dissociation_enthalpy_kcal_per_mol": 88.2}
{"substituent": "isopropyl", "molecule": "CC(C)COCO", "product": "[CH2]C(C)C + [O]CO", "bond_dissociation_enthalpy_kcal_per_mol": 85.4}
{"substituent": "nitro", "molecule": "O=[N+]([O-])COCO", "product": "[CH2][N+](=O)[O-] + [O]CO", "bond_dissociation_enthalpy_kcal_per_mol": 85.9}
{"substituent": "dimethylamino", "molecule": "CN(C)COCO", "product": "[CH2]N(C)C + [O]CO", "bond_dissociation_enthalpy_kcal_per_mol": 81.6}
{"substituent": "carbamoyl", "molecule": "NC(=O)COCO", "product": "[CH2]C(N)=O + [O]CO", "bond_dissociation_enthalpy_kcal_per_mol": 81.7}
{"substituent": "methoxycarbonyl", "molecule": "COC(=O)COCO", "product": "[CH2]C(=O)OC + [O]CO", "bond_dissociation_enthalpy_kcal_per_mol": 79.6}
{"substituent": "fluoro", "molecule": "OCOCF", "product": "[O]CO + [CH2]F", "bond_dissociation_enthalpy_kcal_per_mol": 92.6}
{"substituent": "hydroxymethyl", "molecule": "OCCOCO", "product": "[CH2]CO + [O]CO", "bond_dissociation_enthalpy_kcal_per_mol": 86.9}
{"substituent": "benzyl", "molecule": "OCOCCc1ccccc1", "product": "[O]CO + [CH2]Cc1ccccc1", "bond_dissociation_enthalpy_kcal_per_mol": 85.5}
{"substituent": "ethynyl", "molecule": "C#CCOCO", "product": "C#C[CH2] + [O]CO", "bond_dissociation_enthalpy_kcal_per_mol": 71.2}

Proton affinity:

{"substituent": "isopropyl", "molecule": "CC(C)CNC[N+](=O)[O-]", "product": "CC(C)C[NH2+]C[N+](=O)[O-]", "proton_affinity_kcal_per_mol": 207.6}
{"substituent": "tert-butyl", "molecule": "CC(C)(C)CNC[N+](=O)[O-]", "product": "CC(C)(C)C[NH2+]C[N+](=O)[O-]", "proton_affinity_kcal_per_mol": 208.7}
{"substituent": "cyano", "molecule": "N#CCNC[N+](=O)[O-]", "product": "N#CC[NH2+]C[N+](=O)[O-]", "proton_affinity_kcal_per_mol": 188.3}
{"substituent": "methylsulfonyl", "molecule": "CS(=O)(=O)CNC[N+](=O)[O-]", "product": "CS(=O)(=O)C[NH2+]C[N+](=O)[O-]", "proton_affinity_kcal_per_mol": 196.6}
{"substituent": "hydroxy", "molecule": "O=[N+]([O-])CNCO", "product": "O=[N+]([O-])C[NH2+]CO", "proton_affinity_kcal_per_mol": 198.7}
{"substituent": "acetyl", "molecule": "CC(=O)CNC[N+](=O)[O-]", "product": "CC(=O)C[NH2+]C[N+](=O)[O-]", "proton_affinity_kcal_per_mol": 205.5}
{"substituent": "bromo", "molecule": "O=[N+]([O-])CNCBr", "product": "O=[N+]([O-])C[NH2+]CBr", "proton_affinity_kcal_per_mol": 194.0}
{"substituent": "H", "molecule": "CNC[N+](=O)[O-]", "product": "C[NH2+]C[N+](=O)[O-]", "proton_affinity_kcal_per_mol": 201.5}
{"substituent": "formyl", "molecule": "O=CCNC[N+](=O)[O-]", "product": "O=CC[NH2+]C[N+](=O)[O-]", "proton_affinity_kcal_per_mol": 200.4}
{"substituent": "vinyl", "molecule": "C=CCNC[N+](=O)[O-]", "product": "C=CC[NH2+]C[N+](=O)[O-]", "proton_affinity_kcal_per_mol": 204.9}
{"substituent": "benzyl", "molecule": "O=[N+]([O-])CNCCc1ccccc1", "product": "O=[N+]([O-])C[NH2+]CCc1ccccc1", "proton_affinity_kcal_per_mol": 210.7}
{"substituent": "chloro", "molecule": "O=[N+]([O-])CNCCl", "product": "O=[N+]([O-])C[NH2+]CCl", "proton_affinity_kcal_per_mol": 192.9}
{"substituent": "ethynyl", "molecule": "C#CCNC[N+](=O)[O-]", "product": "C#CC[NH2+]C[N+](=O)[O-]", "proton_affinity_kcal_per_mol": 201.3}
{"substituent": "cyclopropyl", "molecule": "O=[N+]([O-])CNCC1CC1", "product": "O=[N+]([O-])C[NH2+]CC1CC1", "proton_affinity_kcal_per_mol": 207.3}
{"substituent": "carboxy", "molecule": "O=C(O)CNC[N+](=O)[O-]", "product": "O=C(O)C[NH2+]C[N+](=O)[O-]", "proton_affinity_kcal_per_mol": 201.2}
{"substituent": "methyl", "molecule": "CCNC[N+](=O)[O-]", "product": "CC[NH2+]C[N+](=O)[O-]", "proton_affinity_kcal_per_mol": 204.9}
{"substituent": "methylthio", "molecule": "CSCNC[N+](=O)[O-]", "product": "CSC[NH2+]C[N+](=O)[O-]", "proton_affinity_kcal_per_mol": 203.6}
{"substituent": "trifluoromethyl", "molecule": "O=[N+]([O-])CNCC(F)(F)F", "product": "O=[N+]([O-])C[NH2+]CC(F)(F)F", "proton_affinity_kcal_per_mol": 191.5}
{"substituent": "ethyl", "molecule": "CCCNC[N+](=O)[O-]", "product": "CCC[NH2+]C[N+](=O)[O-]", "proton_affinity_kcal_per_mol": 206.4}
{"substituent": "acetamido", "molecule": "CC(=O)NCNC[N+](=O)[O-]", "product": "CC(=O)NC[NH2+]C[N+](=O)[O-]", "proton_affinity_kcal_per_mol": 208.9}
{"substituent": "carbamoyl", "molecule": "NC(=O)CNC[N+](=O)[O-]", "product": "NC(=O)C[NH2+]C[N+](=O)[O-]", "proton_affinity_kcal_per_mol": 208.0}
{"substituent": "nitro", "molecule": "O=[N+]([O-])CNC[N+](=O)[O-]", "product": "O=[N+]([O-])C[NH2+]C[N+](=O)[O-]", "proton_affinity_kcal_per_mol": 186.9}
{"substituent": "mercapto", "molecule": "O=[N+]([O-])CNCS", "product": "O=[N+]([O-])C[NH2+]CS", "proton_affinity_kcal_per_mol": 199.8}
{"substituent": "fluoro", "molecule": "O=[N+]([O-])CNCF", "product": "O=[N+]([O-])C[NH2+]CF", "proton_affinity_kcal_per_mol": 190.6}
{"substituent": "acetoxy", "molecule": "CC(=O)OCNC[N+](=O)[O-]", "product": "CC(=O)OC[NH2+]C[N+](=O)[O-]", "proton_affinity_kcal_per_mol": 203.0}
{"substituent": "phenyl", "molecule": "O=[N+]([O-])CNCc1ccccc1", "product": "O=[N+]([O-])C[NH2+]Cc1ccccc1", "proton_affinity_kcal_per_mol": 208.2}
{"substituent": "hydroxymethyl", "molecule": "O=[N+]([O-])CNCCO", "product": "O=[N+]([O-])C[NH2+]CCO", "proton_affinity_kcal_per_mol": 208.4}
{"substituent": "amino", "molecule": "NCNC[N+](=O)[O-]", "product": "NC[NH2+]C[N+](=O)[O-]", "proton_affinity_kcal_per_mol": 207.1}
{"substituent": "aminomethyl", "molecule": "NCCNC[N+](=O)[O-]", "product": "NCC[NH2+]C[N+](=O)[O-]", "proton_affinity_kcal_per_mol": 214.2}
{"substituent": "methoxy", "molecule": "COCNC[N+](=O)[O-]", "product": "COC[NH2+]C[N+](=O)[O-]", "proton_affinity_kcal_per_mol": 201.6}
{"substituent": "methoxycarbonyl", "molecule": "COC(=O)CNC[N+](=O)[O-]", "product": "COC(=O)C[NH2+]C[N+](=O)[O-]", "proton_affinity_kcal_per_mol": 204.9}
{"substituent": "dimethylamino", "molecule": "CN(C)CNC[N+](=O)[O-]", "product": "CN(C)C[NH2+]C[N+](=O)[O-]", "proton_affinity_kcal_per_mol": 207.9}